**Computed vibrations (isolated molecules, harmonic)**

COC(=O)CS[C@@]12C[C@@H]1C[C@@H](NNCCO)C[C@H]2N, C12H23N3O3S:

Vibrational wavenumbers, cm⁻¹: 27, 35, 53, 61, 65, 102, 125, 127, 148, 155, 161, 180, 198, 243, 248, 276, 284, 305, 317, 329, 356, 371, 378, 402, 417, 438, 461, 492, 525, 538, 578, 602, 649, 707, 725, 777, 792, 808, 842, 858, 880, 897, 906, 909, 916, 934, 941, 970, 975, 1011, 1033, 1040, 1058, 1062, 1074, 1084, 1111, 1115, 1141, 1156, 1167, 1177, 1186, 1191, 1198, 1212, 1216, 1237, 1252, 1257, 1264, 1296, 1303, 1330, 1335, 1339, 1368, 1376, 1387, 1396, 1406, 1415, 1440, 1452, 1475, 1478, 1480, 1485, 1492, 1494, 1501, 1503, 1516, 1519, 1530, 1680, 1790, 2943, 2986, 3016, 3017, 3043, 3048, 3061, 3069, 3071, 3073, 3095, 3100, 3128, 3134, 3159, 3162, 3187, 3226, 3473, 3490, 3506, 3574, 3597
Zero-point energy: 228.3 kcal/mol
Entropy at 298.15 K (vibrations below 60 cm^-1 counted as 60): 607.7 J/(mol K)
Rotational constants (GHz): 0.493, 0.259, 0.211

COC(=O)CS[C@@H]1C[C@@H](C)[C@@](C(C)C)(S(N)(=O)=O)CN1, C12H24N2O4S2:

Vibrational wavenumbers, cm⁻¹: 17, 25, 44, 62, 77, 93, 114, 129, 146, 155, 164, 190, 197, 205, 214, 230, 244, 262, 276, 293, 307, 309, 320, 338, 363, 370, 407, 416, 424, 430, 443, 465, 477, 510, 556, 585, 596, 608, 622, 666, 724, 730, 807, 811, 831, 847, 886, 894, 907, 921, 935, 942, 960, 981, 1010, 1028, 1049, 1053, 1080, 1098, 1114, 1122, 1142, 1153, 1170, 1180, 1185, 1194, 1200, 1219, 1226, 1254, 1265, 1280, 1300, 1313, 1316, 1342, 1351, 1369, 1384, 1393, 1399, 1409, 1424, 1429, 1432, 1455, 1479, 1482, 1494, 1495, 1497, 1504, 1508, 1512, 1513, 1520, 1528, 1538, 1583, 1804, 2972, 3010, 3016, 3046, 3049, 3053, 3057, 3065, 3069, 3077, 3115, 3118, 3122, 3126, 3132, 3144, 3148, 3150, 3150, 3177, 3188, 3526, 3551, 3641
Zero-point energy: 234.5 kcal/mol
Entropy at 298.15 K (vibrations below 60 cm^-1 counted as 60): 644.5 J/(mol K)
Rotational constants (GHz): 0.474, 0.198, 0.180

COC(=O)CS[C@@H]1C[C@H](C)[C@@](C(C)C)(S(N)(=O)=O)CN1, C12H24N2O4S2:

Vibrational wavenumbers, cm⁻¹: 24, 45, 65, 90, 99, 102, 117, 120, 149, 170, 175, 183, 198, 219, 220, 224, 242, 255, 279, 288, 291, 302, 304, 316, 338, 370, 402, 418, 423, 438, 440, 458, 505, 521, 531, 565, 577, 595, 630, 662, 714, 768, 799, 829, 849, 861, 874, 907, 921, 938, 943, 948, 964, 986, 1000, 1043, 1052, 1060, 1095, 1106, 1123, 1135, 1147, 1154, 1173, 1183, 1184, 1192, 1204, 1219, 1221, 1238, 1264, 1281, 1314, 1323, 1333, 1346, 1370, 1376, 1380, 1388, 1402, 1408, 1414, 1424, 1433, 1458, 1471, 1477, 1491, 1496, 1497, 1500, 1506, 1507, 1510, 1516, 1529, 1533, 1590, 1783, 2935, 2973, 3034, 3035, 3049, 3049, 3054, 3058, 3076, 3092, 3101, 3110, 3118, 3122, 3128, 3133, 3140, 3146, 3147, 3162, 3177, 3524, 3529, 3643
Zero-point energy: 234.5 kcal/mol
Entropy at 298.15 K (vibrations below 60 cm^-1 counted as 60): 638.1 J/(mol K)
Rotational constants (GHz): 0.501, 0.204, 0.184

COC(=O)CS[C@@H]1CNC[C@@H]1CCCc1cnc[nH]1, C13H21N3O2S:

Vibrational wavenumbers, cm⁻¹: 10, 34, 45, 72, 77, 97, 100, 110, 126, 155, 166, 168, 178, 192, 216, 243, 249, 301, 308, 363, 381, 394, 441, 530, 579, 584, 595, 636, 657, 671, 689, 691, 727, 787, 813, 837, 843, 845, 851, 891, 910, 916, 933, 944, 958, 991, 1013, 1034, 1039, 1045, 1062, 1093, 1101, 1125, 1138, 1144, 1154, 1173, 1185, 1193, 1203, 1216, 1228, 1230, 1245, 1248, 1260, 1273, 1287, 1304, 1323, 1326, 1346, 1351, 1367, 1375, 1388, 1403, 1416, 1446, 1447, 1452, 1480, 1486, 1491, 1499, 1505, 1508, 1516, 1520, 1540, 1620, 1788, 2955, 3008, 3015, 3023, 3027, 3033, 3048, 3061, 3068, 3076, 3078, 3086, 3089, 3095, 3138, 3153, 3185, 3248, 3269, 3566, 3579
Zero-point energy: 214.0 kcal/mol
Entropy at 298.15 K (vibrations below 60 cm^-1 counted as 60): 599.2 J/(mol K)
Rotational constants (GHz): 0.399, 0.306, 0.204

COC(=O)CS[C@@H]1CNC[C@H]1CCCc1cnc[nH]1, C13H21N3O2S:

Vibrational wavenumbers, cm⁻¹: 16, 33, 40, 43, 64, 80, 89, 108, 132, 141, 157, 167, 197, 215, 240, 290, 301, 308, 312, 336, 368, 388, 425, 490, 590, 612, 639, 660, 670, 721, 725, 763, 799, 806, 819, 825, 836, 847, 857, 886, 918, 935, 937, 945, 970, 983, 1012, 1016, 1043, 1045, 1053, 1083, 1114, 1127, 1128, 1146, 1153, 1162, 1178, 1186, 1220, 1220, 1226, 1253, 1255, 1261, 1272, 1276, 1287, 1314, 1320, 1324, 1333, 1341, 1372, 1393, 1393, 1404, 1412, 1441, 1458, 1463, 1482, 1488, 1493, 1497, 1500, 1508, 1514, 1516, 1530, 1632, 1780, 2983, 2988, 3022, 3046, 3054, 3056, 3068, 3076, 3082, 3082, 3090, 3102, 3104, 3109, 3151, 3153, 3184, 3251, 3255, 3465, 3508
Zero-point energy: 214.6 kcal/mol
Entropy at 298.15 K (vibrations below 60 cm^-1 counted as 60): 602.3 J/(mol K)
Rotational constants (GHz): 0.602, 0.165, 0.151

COC(=O)CSc1[nH]c([N+](=O)[O-])c(C(F)(F)F)c1CCO, C10H11F3N2O5S:

Vibrational wavenumbers, cm⁻¹: 9, 31, 41, 50, 52, 71, 81, 91, 117, 136, 143, 151, 158, 169, 186, 226, 240, 259, 275, 302, 312, 329, 346, 376, 400, 405, 428, 483, 537, 566, 583, 607, 652, 666, 723, 728, 758, 769, 774, 780, 793, 800, 861, 895, 924, 1033, 1034, 1048, 1068, 1089, 1103, 1157, 1178, 1183, 1185, 1202, 1215, 1218, 1237, 1288, 1310, 1331, 1352, 1356, 1396, 1404, 1421, 1426, 1443, 1482, 1492, 1498, 1500, 1506, 1518, 1531, 1589, 1611, 1780, 3034, 3068, 3072, 3074, 3093, 3124, 3142, 3161, 3193, 3490, 3845
Zero-point energy: 141.2 kcal/mol
Entropy at 298.15 K (vibrations below 60 cm^-1 counted as 60): 642.5 J/(mol K)
Rotational constants (GHz): 0.382, 0.183, 0.131